## Computed bond strengths of COC(=O)c1ccc2ccc(Br)nc2c1 (isolated molecules, 298.15 K, machine-learned potential, ±0.6 kcal/mol)

bond,radicals formed,bond dissociation enthalpy (kcal/mol)
C-H,COC(=O)c1[c]c2nc(Br)ccc2cc1 + [H],116.2
C-H,COC(=O)c1[c]cc2ccc(Br)nc2c1 + [H],114.7
C-H,COC(=O)c1ccc2c[c]c(Br)nc2c1 + [H],114.5
C-H,COC(=O)c1c[c]c2ccc(Br)nc2c1 + [H],113.4
C-H,COC(=O)c1ccc2[c]cc(Br)nc2c1 + [H],112.9
C-C,CO[C]=O + Brc1ccc2cc[c]cc2n1,107.5
C-O,C[O] + O=[C]c1ccc2ccc(Br)nc2c1,100.9
C-H,[CH2]OC(=O)c1ccc2ccc(Br)nc2c1 + [H],99.3
C-O,[CH3] + [O]C(=O)c1ccc2ccc(Br)nc2c1,88.4
C-Br,COC(=O)c1ccc2cc[c]nc2c1 + [Br],77.1